**Computed conformers of N#Cc1ccc(C(=O)C(=O)c2ccccc2)cc1 (gas phase, atoms numbered as in the SMILES, hydrogens last, ±0.1 kcal/mol)**

conformer: shape, energy above the lowest (kcal/mol)
1: C5-C6-C7-O8 -1°; C6-C7-C9-O10 -57°; C7-C9-C11-C12 178°, 0.00
2: C5-C6-C7-O8 -177°; C6-C7-C9-O10 55°; C7-C9-C11-C12 3°, 0.01